Electron affinities of radicals, computed (gas phase, 298.15 K, ±0.5 kcal/mol)

radical	anion	electron affinity (kcal/mol)
FC(F)(F)C1=C[N]N=N1	FC(F)(F)c1c[n-]nn1	98.1